**Reaction enthalpies from bond strengths, computed (gas phase, 298.15 K, bond dissociation enthalpies in kcal/mol, from a machine-learned potential, ±0.4 kcal/mol)**

C#CCC[N+](=O)[O-] + S → O=[N+]([O-])CS + C#CC; broken C-C in C#CCC[N+](=O)[O-] 78.2, S-H in S 90.9; formed C-S in O=[N+]([O-])CS 72.1, C-H in C#CC 91.5; ΔH 169.1 - 163.6 = 5.5 kcal/mol

[SiH3]OCCl + F → FCO[SiH3] + Cl; broken C-Cl in [SiH3]OCCl 83.0, F-H in F 136.3; formed C-F in FCO[SiH3] 116.0, Cl-H in Cl 103.0; ΔH 219.3 - 219.0 = 0.3 kcal/mol